Deprotonation enthalpies, computed (isolated molecules, 298.15 K, ±0.5 kcal/mol)

CC(=O)OCON=O

| ion formed | atom | deprotonation enthalpy (kcal/mol) |
| --- | --- | --- |
| [CH2-]C(=O)OCON=O | C | 360.6 |

COC(=O)CON=O

| ion formed | atom | deprotonation enthalpy (kcal/mol) |
| --- | --- | --- |
| COC(=O)[CH-]ON=O | C | 360.5 |

CS(=O)CON=O

| ion formed | atom | deprotonation enthalpy (kcal/mol) |
| --- | --- | --- |
| CS(=O)[CH-]ON=O | C | 363.9 |
| [CH2-]S(=O)CON=O | C | 366.6 |